# Geometry, computed (isolated molecules, Å, at the energy minimum)

## COC\C=C/C=C/C=C\COC, C10H16O2

Rotational constants (GHz): 2.571, 0.228, 0.226

28
C10H16O2
C -0.51 -4.54 3.04
O -1.28 -3.42 2.66
C -0.50 -2.24 2.65
C -1.38 -1.10 2.30
C -1.11 -0.12 1.42
C 0.09 0.01 0.62
C 0.29 1.04 -0.23
C 1.49 1.16 -1.04
C 1.77 2.14 -1.91
C 0.91 3.32 -2.24
O 0.56 3.35 -3.62
C -0.37 2.35 -3.95
H -0.11 -4.41 4.05
H -1.17 -5.40 3.02
H 0.32 -4.70 2.34
H -0.06 -2.09 3.65
H 0.33 -2.35 1.94
H -2.33 -1.08 2.83
H -1.85 0.66 1.29
H 0.85 -0.75 0.70
H -0.47 1.81 -0.31
H 2.21 0.37 -0.92
H 2.70 2.09 -2.46
H 1.47 4.24 -2.07
H 0.01 3.35 -1.63
H 0.02 1.35 -3.76
H -0.60 2.46 -5.00
H -1.30 2.48 -3.37

## COC/C=C/C=C/C=C\Cc1ccccc1, C15H18O

Rotational constants (GHz): 1.357, 0.137, 0.131

34
C15H18O
C 3.64 4.01 -2.89
O 2.46 4.53 -3.46
C 1.38 3.61 -3.41
C 0.87 3.39 -2.02
C 0.83 2.19 -1.42
C 0.33 1.98 -0.08
C 0.28 0.77 0.52
C -0.23 0.58 1.86
C -0.31 -0.59 2.52
C 0.10 -1.94 2.00
C -1.08 -2.84 1.74
C -1.18 -4.09 2.34
C -2.27 -4.92 2.08
C -3.27 -4.50 1.21
C -3.18 -3.25 0.61
C -2.10 -2.42 0.88
H 3.50 3.76 -1.83
H 3.96 3.10 -3.41
H 4.40 4.77 -2.98
H 1.68 2.65 -3.85
H 0.60 4.04 -4.03
H 0.53 4.27 -1.49
H 1.18 1.32 -1.95
H -0.03 2.85 0.46
H 0.64 -0.09 -0.03
H -0.58 1.47 2.37
H -0.74 -0.59 3.51
H 0.69 -1.84 1.09
H 0.75 -2.42 2.74
H -0.40 -4.42 3.01
H -2.33 -5.89 2.55
H -4.12 -5.15 1.00
H -3.96 -2.92 -0.06
H -2.04 -1.44 0.42

## COC/C=C/C=C/C=C\Cl, C8H11ClO

Rotational constants (GHz): 3.367, 0.280, 0.272

21
C8H11ClO
C -2.88 1.86 -1.16
O -2.18 2.91 -0.53
C -1.38 2.45 0.55
C -0.21 1.64 0.09
C 0.02 0.37 0.47
C 1.16 -0.41 0.03
C 1.38 -1.68 0.42
C 2.51 -2.45 -0.04
C 2.80 -3.71 0.30
Cl 1.83 -4.64 1.39
H -3.47 2.30 -1.95
H -3.55 1.36 -0.45
H -2.20 1.11 -1.59
H -1.99 1.86 1.24
H -1.04 3.35 1.06
H 0.47 2.12 -0.61
H -0.67 -0.11 1.16
H 1.85 0.07 -0.66
H 0.69 -2.16 1.10
H 3.20 -1.98 -0.74
H 3.65 -4.25 -0.08